# Calculated enthalpies of isomers (isolated molecules, 298.15 K)

## C10H9F3O3 (±0.3 kcal/mol)

| isomer | enthalpy above the lowest of these (kcal/mol) |
| --- | --- |
| C=C(CO/C=C\c1ccco1)OC(F)(F)F | 0.0 |
| C=C(CO/C=C/c1ccco1)OC(F)(F)F | 0.3 |

## C10H15BF2N4O2 (±0.8 kcal/mol)

| isomer | enthalpy above the lowest of these (kcal/mol) |
| --- | --- |
| OB(O)[C@@]1(/N=C/n2ccnc2)CNC[C@H](C(F)F)C1 | 0.0 |
| NN[C@@H]1NC[C@H](C(F)F)c2c(cccc2B(O)O)N1 | 7.9 |